Computed vibrations (isolated molecules, harmonic)

O=CN1CCNCC1, C5H10N2O:

Vibrational wavenumbers, cm⁻¹: 47, 209, 258, 308, 330, 402, 434, 474, 566, 664, 802, 826, 864, 906, 947, 1023, 1037, 1076, 1084, 1134, 1176, 1207, 1230, 1234, 1308, 1320, 1355, 1378, 1401, 1427, 1431, 1482, 1486, 1488, 1496, 1501, 1508, 1747, 2956, 2964, 2978, 3032, 3040, 3094, 3099, 3105, 3141, 3546
Zero-point energy: 99.4 kcal/mol
Entropy at 298.15 K (vibrations below 60 cm^-1 counted as 60): 351.2 J/(mol K)
Rotational constants (GHz): 4.100, 1.580, 1.262

N[C@H]1[C@@H](B(O)O)CCCC[C@@H]1C(F)F, C8H16BF2NO2:

Vibrational wavenumbers, cm⁻¹: 49, 71, 81, 98, 143, 173, 212, 226, 269, 276, 319, 343, 362, 384, 409, 440, 450, 483, 511, 562, 574, 605, 642, 718, 760, 787, 820, 881, 910, 917, 944, 964, 975, 1019, 1024, 1040, 1053, 1080, 1090, 1112, 1124, 1152, 1164, 1170, 1183, 1225, 1238, 1254, 1287, 1304, 1312, 1317, 1348, 1370, 1381, 1388, 1397, 1402, 1409, 1417, 1428, 1439, 1445, 1492, 1494, 1509, 1514, 1666, 2961, 2992, 3019, 3027, 3037, 3044, 3045, 3062, 3078, 3089, 3094, 3096, 3461, 3501, 3592, 3850
Zero-point energy: 160.9 kcal/mol
Entropy at 298.15 K (vibrations below 60 cm^-1 counted as 60): 481.4 J/(mol K)
Rotational constants (GHz): 0.926, 0.555, 0.415

O=C(O)N[C@H](Sc1cnn[nH]1)[C@]1(Br)CCNS1, C7H10BrN5O2S2:

Vibrational wavenumbers, cm⁻¹: 23, 36, 42, 59, 59, 87, 118, 126, 155, 169, 203, 218, 261, 279, 305, 308, 329, 351, 401, 490, 523, 526, 579, 584, 644, 653, 676, 697, 718, 726, 769, 793, 799, 822, 855, 918, 936, 984, 1007, 1038, 1043, 1084, 1096, 1097, 1132, 1134, 1172, 1206, 1214, 1225, 1258, 1270, 1277, 1318, 1325, 1360, 1362, 1388, 1428, 1429, 1482, 1506, 1552, 1578, 1787, 3075, 3082, 3090, 3125, 3143, 3277, 3482, 3527, 3626, 3812
Zero-point energy: 121.8 kcal/mol
Entropy at 298.15 K (vibrations below 60 cm^-1 counted as 60): 566.0 J/(mol K)
Rotational constants (GHz): 0.420, 0.234, 0.190

O=C(O)N[C@H](Sc1cnn[nH]1)[C@@]1(Br)CCNS1, C7H10BrN5O2S2:

Vibrational wavenumbers, cm⁻¹: 20, 44, 49, 66, 80, 98, 103, 117, 122, 187, 232, 243, 263, 281, 289, 321, 363, 407, 500, 515, 533, 545, 556, 594, 618, 626, 678, 690, 706, 713, 724, 761, 790, 866, 894, 926, 945, 981, 1023, 1043, 1045, 1053, 1092, 1100, 1126, 1133, 1173, 1195, 1206, 1208, 1242, 1261, 1270, 1305, 1338, 1352, 1355, 1390, 1421, 1427, 1481, 1495, 1547, 1552, 1798, 3053, 3067, 3118, 3124, 3131, 3280, 3481, 3587, 3626, 3805
Zero-point energy: 122.0 kcal/mol
Entropy at 298.15 K (vibrations below 60 cm^-1 counted as 60): 559.5 J/(mol K)
Rotational constants (GHz): 0.524, 0.218, 0.195

CCOc1nc([C@H](/N=N/c2cnco2)C(C)=O)ns1, C10H11N5O3S:

Vibrational wavenumbers, cm⁻¹: 10, 22, 34, 60, 64, 75, 88, 106, 125, 129, 154, 166, 232, 248, 272, 282, 329, 348, 361, 389, 443, 471, 506, 558, 591, 598, 638, 656, 668, 688, 769, 775, 800, 829, 844, 855, 876, 882, 890, 936, 997, 1000, 1023, 1050, 1063, 1099, 1116, 1124, 1172, 1204, 1245, 1255, 1262, 1270, 1276, 1312, 1334, 1359, 1381, 1396, 1398, 1424, 1463, 1481, 1492, 1496, 1500, 1511, 1521, 1554, 1568, 1595, 1786, 3050, 3053, 3079, 3088, 3127, 3132, 3139, 3159, 3170, 3287, 3291
Zero-point energy: 137.3 kcal/mol
Entropy at 298.15 K (vibrations below 60 cm^-1 counted as 60): 588.6 J/(mol K)
Rotational constants (GHz): 0.409, 0.219, 0.163